Computed positions (Å), relaxed molecules. Atoms in the order of the SMILES, hydrogens last

atom x y z
C1 0.928 1.869 -0.491
S2 -0.070 1.758 0.959
O3 -1.079 2.771 0.892
O4 0.797 1.671 2.097
C5 -0.898 0.181 0.795
C6 0.049 -0.960 0.957
C7 0.313 -1.895 0.045
C8 -0.327 -1.944 -1.308
F9 -1.660 -2.063 -1.245
F10 0.132 -2.978 -2.012
F11 -0.078 -0.834 -2.026
H12 1.616 1.029 -0.521
H13 0.286 1.888 -1.367
H14 1.472 2.805 -0.394
H15 -1.438 0.189 -0.148
H16 -1.621 0.207 1.612
H17 0.566 -1.004 1.905
H18 1.013 -2.692 0.246

Bonds of each atom but hydrogen, with their lengths:
C1: S2 1.764, H12 1.086, H13 1.086, H14 1.087
S2: C1 1.764, O3 1.431, O4 1.433, C5 1.789
O3: S2 1.431
O4: S2 1.433
C5: S2 1.789, C6 1.492, H15 1.087, H16 1.091
C6: C5 1.492, C7 1.333, H17 1.081
C7: C6 1.333, C8 1.498, H18 1.080
C8: C7 1.498, F9 1.340, F10 1.332, F11 1.345
F9: C8 1.340
F10: C8 1.332
F11: C8 1.345

Double bonds: S2=O3, S2=O4, C6=C7

SMILES: CS(=O)(=O)C/C=C\C(F)(F)F

atom x y z
C1 1.079 1.890 -1.416
S2 1.499 1.338 0.249
C3 0.628 -0.232 0.262
C4 0.975 -1.032 1.519
O5 -0.134 -1.921 1.728
C6 -1.235 -1.481 1.084
O7 -2.286 -2.036 1.095
C8 -0.883 -0.170 0.376
N9 -1.585 -0.103 -0.937
O10 -2.462 0.734 -1.055
O11 -1.224 -0.892 -1.795
H12 1.621 2.818 -1.577
H13 1.398 1.157 -2.153
H14 0.014 2.084 -1.511
H15 0.884 -0.813 -0.623
H16 1.869 -1.634 1.401
H17 1.075 -0.386 2.391
H18 -1.231 0.677 0.962

Bonds of each atom but hydrogen, with their lengths:
C1: S2 1.804, H12 1.087, H13 1.087, H14 1.087
S2: C1 1.804, C3 1.795
C3: S2 1.795, C4 1.530, C8 1.517, H15 1.089
C4: C3 1.530, O5 1.437, H16 1.084, H17 1.090
O5: C4 1.437, C6 1.349
C6: O5 1.349, O7 1.189, C8 1.531
O7: C6 1.189
C8: C3 1.517, C6 1.531, N9 1.490, H18 1.087
N9: C8 1.490, O10 1.218, O11 1.220
O10: N9 1.218
O11: N9 1.220

Double bonds: C6=O7, N9=O10

SMILES: CS[C@H]1COC(=O)[C@@H]1[N+](=O)[O-]

atom x y z
C1 3.483 0.408 0.736
C2 2.192 0.740 0.707
C3 1.071 -0.207 0.434
C4 0.032 -0.282 1.582
C5 -1.356 -0.228 0.913
C6 -1.109 -0.538 -0.569
B7 -2.220 -0.087 -1.602
O8 -3.006 1.012 -1.422
O9 -2.431 -0.743 -2.780
C10 0.240 0.166 -0.802
H11 4.249 1.141 0.939
H12 3.801 -0.611 0.559
H13 1.904 1.772 0.894
H14 1.492 -1.203 0.270
H15 0.164 -1.201 2.151
H16 0.167 0.543 2.283
H17 -2.073 -0.908 1.372
H18 -1.765 0.781 1.020
H19 -0.934 -1.616 -0.667
H20 -2.850 1.441 -0.581
H21 -1.869 -1.510 -2.876
H22 0.732 -0.115 -1.732
H23 0.087 1.250 -0.828

Bonds of each atom but hydrogen, with their lengths:
C1: C2 1.333, H11 1.079, H12 1.082
C2: C1 1.333, C3 1.493, H13 1.088
C3: C2 1.493, C4 1.550, C10 1.535, H14 1.094
C4: C3 1.550, C5 1.542, H15 1.089, H16 1.091
C5: C4 1.542, C6 1.534, H17 1.090, H18 1.094
C6: C5 1.534, B7 1.583, C10 1.539, H19 1.097
B7: C6 1.583, O8 1.363, O9 1.365
O8: B7 1.363, H20 0.957
O9: B7 1.365, H21 0.956
C10: C3 1.535, C6 1.539, H22 1.089, H23 1.095

Double bond: C1=C2

SMILES: C=C[C@H]1CC[C@@H](B(O)O)C1